Conformers (computed, isolated molecules, atoms numbered as in the SMILES, hydrogens last, ±0.4 kJ/mol)

CC(=O)[SiH2]CS(C)(=O)=O:

conformer	shape	relative energy (kJ/mol)
1	C1-C2-Si4-C5 -129°; C2-Si4-C5-S6 78°; Si4-C5-S6-C7 -156°	0.00
2	C1-C2-Si4-C5 -137°; C2-Si4-C5-S6 56°; Si4-C5-S6-C7 -107°	0.37
3	C1-C2-Si4-C5 -124°; C2-Si4-C5-S6 74°; Si4-C5-S6-C7 83°	5.10
4	C1-C2-Si4-C5 180°; C2-Si4-C5-S6 180°; Si4-C5-S6-C7 180°	7.69
5	C1-C2-Si4-C5 -81°; C2-Si4-C5-S6 -28°; Si4-C5-S6-C7 -57°	8.67

O=C(Cc1nn[nH]c1Cc1cnccn1)c1cccc2c1CC2:

conformer	shape	relative energy (kJ/mol)
1	O1-C2-C3-C4 -94°; C2-C3-C4-N5 -118°; N7-C8-C9-C10 -50°; C8-C9-C10-C11 -126°; O1-C2-C16-C17 7°	0.00
2	O1-C2-C3-C4 12°; C2-C3-C4-N5 124°; N7-C8-C9-C10 -54°; C8-C9-C10-C11 -116°; O1-C2-C16-C17 -6°	2.38
3	O1-C2-C3-C4 -102°; C2-C3-C4-N5 -118°; N7-C8-C9-C10 -49°; C8-C9-C10-C11 -127°; O1-C2-C16-C17 174°	3.22
4	O1-C2-C3-C4 -13°; C2-C3-C4-N5 -122°; N7-C8-C9-C10 -45°; C8-C9-C10-C11 -129°; O1-C2-C16-C17 0°; hydrogen bond N7-H···N15 2.28 Å	6.22
5	O1-C2-C3-C4 -9°; C2-C3-C4-N5 -126°; N7-C8-C9-C10 -44°; C8-C9-C10-C11 -130°; O1-C2-C16-C17 -2°; hydrogen bond N7-H···N15 2.26 Å	6.36

CO[C@H]1C[C@H](NC(C)=O)CCC1=O:

conformer	shape	relative energy (kJ/mol)
1	C1-O2-C3-C4 173°; C4-C5-N6-C7 160°; C5-N6-C7-C8 177°	0.00
2	C1-O2-C3-C4 172°; C4-C5-N6-C7 149°; C5-N6-C7-C8 -11°	10.41
3	C1-O2-C3-C4 80°; C4-C5-N6-C7 -61°; C5-N6-C7-C8 180°	11.74
4	C1-O2-C3-C4 166°; C4-C5-N6-C7 -68°; C5-N6-C7-C8 179°	14.72
5	C1-O2-C3-C4 173°; C4-C5-N6-C7 163°; C5-N6-C7-C8 180°	15.41

CO[C@H]1C[C@@H](NC(C)=O)CCC1=O:

conformer	shape	relative energy (kJ/mol)
1	C1-O2-C3-C4 166°; C4-C5-N6-C7 -158°; C5-N6-C7-C8 -177°	0.00
2	C1-O2-C3-C4 166°; C4-C5-N6-C7 -81°; C5-N6-C7-C8 175°	1.55
3	C1-O2-C3-C4 -57°; C4-C5-N6-C7 -161°; C5-N6-C7-C8 -177°	10.10
4	C1-O2-C3-C4 166°; C4-C5-N6-C7 63°; C5-N6-C7-C8 180°	10.25
5	C1-O2-C3-C4 78°; C4-C5-N6-C7 -76°; C5-N6-C7-C8 176°	10.85

CC(=O)[C@H]1O[C@@H]1c1ccc([N+](=O)[O-])cc1:

conformer	shape	relative energy (kJ/mol)
1	C1-C2-C4-O5 -12°; O5-C6-C7-C8 165°; C9-C10-N11-O12 -179°	0.00
2	C1-C2-C4-O5 154°; O5-C6-C7-C8 -16°; C9-C10-N11-O12 -180°	6.20

NCCC[SiH3]:

conformer	shape	relative energy (kJ/mol)
1	H6-N1-C2-C3 -59°; N1-C2-C3-C4 -180°; C2-C3-C4-Si5 -180°	0.00
2	H6-N1-C2-C3 -70°; N1-C2-C3-C4 -64°; C2-C3-C4-Si5 177°	0.53
3	H6-N1-C2-C3 -178°; N1-C2-C3-C4 179°; C2-C3-C4-Si5 179°	0.64
4	H6-N1-C2-C3 61°; N1-C2-C3-C4 -62°; C2-C3-C4-Si5 -178°	1.03
5	H6-N1-C2-C3 175°; N1-C2-C3-C4 -59°; C2-C3-C4-Si5 -65°	2.44